# Geometry and vibrations (calculated, isolated molecules, Å, at the energy minimum)

## CC/C(CSc1nnc(NO)s1)=N/O, C6H10N4O2S2

Frequencies (harmonic, cm-1): 19, 24, 49, 67, 85, 111, 130, 160, 192, 220, 239, 289, 341, 347, 370, 384, 409, 414, 427, 501, 559, 574, 600, 623, 642, 682, 744, 764, 795, 818, 876, 904, 950, 1004, 1034, 1077, 1089, 1102, 1108, 1189, 1264, 1279, 1320, 1325, 1352, 1393, 1413, 1416, 1440, 1444, 1459, 1480, 1508, 1517, 1558, 1696, 3043, 3051, 3103, 3104, 3123, 3130, 3170, 3516, 3817, 3849
Zero-point energy: 465 kJ/mol
Entropy at 298.15 K (vibrations below 60 cm^-1 counted as 60): 523.3 J/(mol K)
Rotational constants (GHz): 1.117, 0.282, 0.244

24
C6H10N4O2S2
C -0.96 1.28 -1.48
H -1.21 -1.32 -0.69
C -1.91 -0.73 -0.12
N 2.35 -0.91 0.28
C -2.05 0.66 -0.66
H -0.24 -0.50 -2.50
H -4.71 1.37 0.46
H -0.06 1.34 -0.86
H -2.88 -1.22 -0.08
H 0.11 1.00 -3.33
H 4.66 -0.65 1.10
C 2.74 -0.81 1.51
N 4.07 -0.93 1.88
H -1.53 0.36 -3.36
H 4.76 -0.64 3.61
H -1.26 2.29 -1.72
N 0.97 -0.91 0.18
C -0.64 0.48 -2.74
S 1.48 -0.67 2.68
O -4.02 0.72 0.38
N -3.08 1.39 -0.44
C 0.39 -0.79 1.33
S -1.33 -0.73 1.61
O 4.36 -0.05 2.96

## CC[C@@H](C[Si](C)(C)C)c1nc(C)nnc1NCN(C)C, C14H29N5Si

Frequencies (harmonic, cm-1): 25, 29, 33, 41, 52, 64, 83, 97, 118, 124, 140, 147, 155, 160, 173, 191, 196, 211, 217, 221, 232, 246, 257, 259, 268, 285, 304, 322, 338, 356, 394, 406, 428, 451, 488, 526, 568, 582, 628, 642, 654, 669, 678, 682, 702, 706, 740, 773, 786, 807, 808, 839, 846, 860, 867, 878, 895, 979, 996, 1007, 1023, 1058, 1066, 1071, 1076, 1077, 1085, 1121, 1122, 1153, 1176, 1190, 1202, 1220, 1244, 1285, 1288, 1294, 1302, 1315, 1321, 1345, 1353, 1378, 1384, 1389, 1415, 1419, 1427, 1440, 1442, 1450, 1457, 1460, 1463, 1464, 1470, 1473, 1479, 1482, 1484, 1487, 1490, 1495, 1498, 1508, 1510, 1518, 1524, 1537, 1591, 1610, 2944, 2970, 2973, 3007, 3023, 3024, 3024, 3032, 3049, 3053, 3062, 3065, 3068, 3082, 3099, 3101, 3103, 3106, 3108, 3115, 3116, 3116, 3116, 3117, 3132, 3141, 3143, 3161, 3676
Zero-point energy: 1115 kJ/mol
Entropy at 298.15 K (vibrations below 60 cm^-1 counted as 60): 704.1 J/(mol K)
Rotational constants (GHz): 0.346, 0.245, 0.205

49
C14H29N5Si
C 1.39 -1.17 -3.35
H 1.79 2.10 -3.00
H 3.27 1.27 -2.54
H 2.33 2.14 -1.32
H -0.18 -4.32 2.22
C -2.21 -3.58 0.73
N 0.93 0.73 3.13
H -2.29 -0.54 0.54
H 2.08 3.61 2.70
H -1.96 -4.63 0.65
H -1.55 4.04 -2.67
H 3.14 -1.20 -0.66
C 2.41 2.57 2.65
H 0.19 -2.71 1.57
C -2.30 -1.75 2.29
C -0.53 0.22 -1.54
H -2.10 1.19 -0.42
H -0.18 -2.90 3.29
H -1.68 -3.04 -0.07
H -3.28 -3.47 0.58
H -0.89 -0.76 -1.19
N -1.78 -0.73 1.38
C -0.83 2.74 -1.11
C 2.10 -0.95 -0.41
H -3.39 -1.74 2.19
H 0.23 2.94 -1.26
C 1.26 1.68 2.28
H 1.58 -1.88 -0.20
H 2.12 -0.35 0.50
C -1.60 2.99 -2.40
C -0.74 0.10 1.67
H -2.65 2.72 -2.29
Si 1.31 -0.06 -1.86
H 2.42 -1.44 -3.59
C 2.26 1.52 -2.21
N -1.85 -3.10 2.05
H 0.84 -2.10 -3.18
H -1.20 2.42 -3.23
C -0.35 1.14 0.77
C -0.43 -3.26 2.29
N 0.65 1.92 1.10
C -1.02 1.32 -0.57
H 0.96 -0.69 -4.23
H -1.17 3.43 -0.34
H -2.02 -1.46 3.30
N -0.10 -0.08 2.82
H 2.82 2.27 3.60
H 3.18 2.51 1.88
H -1.02 0.37 -2.51

## CC[C@@H](Cc1cc(S(C)(=O)=O)n[nH]1)c1cc(Cl)c(SC)nn1, C13H17ClN4O2S2

Frequencies (harmonic, cm-1): 13, 18, 38, 43, 72, 78, 89, 100, 123, 126, 138, 153, 167, 190, 202, 209, 223, 229, 251, 276, 300, 306, 322, 343, 371, 379, 397, 429, 453, 464, 511, 513, 558, 596, 628, 652, 679, 691, 712, 743, 750, 769, 784, 796, 810, 842, 868, 893, 918, 970, 972, 979, 983, 990, 995, 1001, 1042, 1071, 1078, 1107, 1122, 1133, 1154, 1176, 1192, 1202, 1215, 1269, 1272, 1291, 1328, 1340, 1351, 1354, 1361, 1374, 1384, 1398, 1412, 1417, 1423, 1435, 1456, 1465, 1465, 1472, 1479, 1491, 1496, 1506, 1516, 1546, 1598, 1615, 3015, 3033, 3039, 3057, 3063, 3064, 3076, 3106, 3115, 3131, 3163, 3170, 3170, 3182, 3201, 3276, 3532
Zero-point energy: 787 kJ/mol
Entropy at 298.15 K (vibrations below 60 cm^-1 counted as 60): 662.7 J/(mol K)
Rotational constants (GHz): 0.448, 0.092, 0.080

39
C13H17ClN4O2S2
C -1.91 -1.02 -1.77
H -1.76 -2.24 0.65
H -1.36 0.21 -6.47
H -3.50 -0.49 2.39
N -0.18 0.25 -2.53
H -0.02 -2.32 0.59
H -3.85 1.00 1.52
H -0.09 0.57 -5.26
H -1.60 1.17 2.50
H 0.16 0.12 4.19
H -2.86 -1.53 -1.74
O -2.52 1.57 -4.31
H -1.13 -1.26 2.63
C 0.60 -0.20 2.09
Cl 2.64 1.11 5.24
C 5.40 1.11 1.23
C -1.39 -0.23 -2.81
H 0.93 -0.02 -0.82
H -1.46 1.11 0.75
C -0.86 -1.63 0.55
O -3.22 -0.80 -4.50
N 1.50 -0.13 1.12
N 2.74 0.31 1.37
H 4.85 1.74 0.53
C -0.92 -0.07 -5.51
S -2.19 0.18 -4.31
H 6.43 1.45 1.32
C -1.74 0.53 1.63
C 2.17 0.63 3.66
H 5.37 0.08 0.89
C -0.92 -0.99 -0.80
C -3.21 0.12 1.53
C -0.80 -0.68 1.76
S 4.71 1.25 2.88
H -0.64 -1.12 -5.51
H -3.41 -0.45 0.63
C 3.09 0.69 2.59
N 0.07 -0.23 -1.31
C 0.90 0.19 3.41

## CC[C@@H](Cc1nnn(C(C)=O)n1)OC, C8H14N4O2

Frequencies (harmonic, cm-1): 25, 49, 57, 82, 107, 114, 132, 142, 163, 198, 217, 258, 279, 324, 351, 378, 418, 496, 516, 569, 598, 647, 690, 718, 766, 805, 882, 901, 963, 981, 1008, 1014, 1064, 1070, 1087, 1115, 1145, 1150, 1172, 1189, 1216, 1233, 1240, 1280, 1295, 1323, 1345, 1371, 1382, 1410, 1415, 1416, 1434, 1472, 1477, 1480, 1483, 1486, 1503, 1505, 1517, 1525, 1565, 1840, 2965, 3002, 3040, 3044, 3071, 3072, 3077, 3090, 3114, 3125, 3136, 3139, 3148, 3186
Zero-point energy: 606 kJ/mol
Entropy at 298.15 K (vibrations below 60 cm^-1 counted as 60): 513.3 J/(mol K)
Rotational constants (GHz): 1.245, 0.387, 0.335

28
C8H14N4O2
C 2.15 2.87 -3.09
H -0.99 1.20 3.38
C -3.11 -1.60 0.51
O 1.27 0.78 -3.91
H 1.49 3.56 -2.57
C -0.73 -1.26 1.26
H -3.43 -0.64 0.90
C -0.48 0.32 3.00
H -3.75 -1.84 -0.35
H -1.35 -2.52 -0.33
N 1.91 1.69 -0.59
N 1.52 0.98 -1.65
O -1.08 0.01 1.76
N 1.70 0.95 0.45
N 1.05 -0.23 -1.33
H 0.94 -2.29 0.37
H -1.49 -0.81 -0.68
H -3.28 -2.36 1.27
H -0.61 -0.50 3.71
H -0.89 -2.01 2.05
C -1.65 -1.56 0.09
C 1.17 -0.22 -0.02
H 3.12 2.94 -2.62
C 0.76 -1.34 0.87
H 0.58 0.55 2.89
H 2.21 3.13 -4.14
H 1.38 -1.30 1.76
C 1.61 1.48 -3.00